**Reaction enthalpies from bond strengths, computed (isolated molecules, 298.15 K, bond dissociation enthalpies in kJ/mol, machine-learned potential, ±2 kJ/mol)**

COC(C)=NO + hydrogen bromide, Br → bromomethane, CBr + COC=NO: ΔH 48.8 kJ/mol
  broken: C-C in COC(C)=NO 432.9, Br-H in hydrogen bromide, Br 364.7
  formed: C-Br in bromomethane, CBr 293.5, C-H in COC=NO 455.3

OC1CCN(C2CC2)C1 + hydrogen sulfide, S → SC1CCN(C2CC2)C1 + water, O: ΔH -22.8 kJ/mol
  broken: C-O in OC1CCN(C2CC2)C1 397.3, S-H in hydrogen sulfide, S 380.5
  formed: C-S in SC1CCN(C2CC2)C1 304.2, O-H in water, O 496.4